**Computed isomers (gas phase, 298.15 K)**

C11H9FS (±2 kJ/mol)

| isomer | relative enthalpy (kJ/mol) |
| --- | --- |
| Fc1cscc1Cc1ccccc1 | 13.3 |
| FCc1cccc(-c2cccs2)c1 | 0.0 |
| Fc1ccc(Cc2ccccc2)s1 | 32.4 |

C7H12O2S (±1.9 kJ/mol)

| isomer | relative enthalpy (kJ/mol) |
| --- | --- |
| CC#CCCCS(C)(=O)=O | 143.8 |
| C=CO[C@H](/C=C/CO)SC | 156.6 |
| CSC[C@H](CC=O)[C@H]1CO1 | 126.9 |
| CCCC#CCS(C)(=O)=O | 152.5 |
| CSC/C=C/COC(C)=O | 7.6 |
| CSC/C=C/C(=O)CCO | 45.3 |
| C#CCCCCS(C)(=O)=O | 158.7 |
| C/C(=C(\S)CCO)[C@H]1CO1 | 157.0 |
| CC(=O)[C@H]1CO[C@H](C)SC1 | 0.0 |
| C=C[C@H](S)OC/C=C/CO | 163.0 |
| CC(=O)[C@H]1CC[C@@H]1[S@@](C)=O | 100.8 |
| C=C(CO/C=C/SC)OC | 178.1 |

C4H7FO2 (±0.7 kJ/mol)

| isomer | relative enthalpy (kJ/mol) |
| --- | --- |
| OCO/C=C/CF | 0.0 |
| OCO/C=C\CF | 2.2 |